**Tautomers (calculated, isolated molecules, 298.15 K, from a machine-learned potential, ±3 kJ/mol)**

tautomer A: tautomer B; ΔH (A to B) (kJ/mol); ΔG (A to B) (kJ/mol); B at equilibrium (%)
- CC(N)(OC1=CC(C(=O)O)C(=O)N=N1)S(N)(=O)=O: CC(N)(Oc1cc(C(=O)O)c(O)nn1)S(N)(=O)=O; -148; -144; >99
- CC(N)(Oc1cc(C(=O)O)c(=O)[nH]n1)S(N)(=O)=O: CC(N)(Oc1cc(C(=O)O)c(O)nn1)S(N)(=O)=O; 23; 26; <1